**Electron affinities of radicals (calculated, isolated molecules, 298.15 K, ±0.02 eV)**

radical                           anion                              electron affinity (eV)
C=CCOc1cccc(C[NH])c1              C=CCOc1cccc(C[NH-])c1              1.129
[NH]c1ccc(-c2cccs2)cc1            [NH-]c1ccc(-c2cccs2)cc1            1.926
N#C[CH]CC(C#N)C(=O)O              N#C[CH-]CC(C#N)C(=O)O              2.143
[CH2]C(=O)OCOCSC                  [CH2-]C(=O)OCOCSC                  2.173
[CH2]C(=O)Oc1ccc([N+](=O)[O-])s1  [CH2-]C(=O)Oc1ccc([N+](=O)[O-])s1  2.936
N#CCC[C](C#N)C(=O)O               N#CCC[C-](C#N)C(=O)O               3.270
N#CCCC(C#N)C([O])=O               N#CCCC(C#N)C(=O)[O-]               4.540